Calculated binding of pairs of molecules (gas phase, best geometry found, against the relaxed molecules far apart, machine-learned potential, ±0.4 kJ/mol)

pair: energy gained on contact (kJ/mol)
C#C with CSSC: 12
CC(C)=O with CC(C)=O: 28
CN with O=c1cc[nH]c(=O)[nH]1: 49
CC#C/C=C/C with CO: 23
C#CCCOC with F: 42
c1ccsc1 with NC(N)=O: 19
CCN=C=S with c1ccoc1: 22
Oc1ccccc1 with N#Cc1ccccc1: 30